Bond strengths (computed, isolated molecules, 298.15 K, from a machine-learned potential, ±0.5 kcal/mol)

BrC1CSCS1:

bond,radicals formed,bond dissociation enthalpy (kcal/mol)
C-Br,[Br] + [CH]1CSCS1,61.1
C-H,BrC1CS[CH]S1 + [H],87.3
C-H,BrC1[CH]SCS1 + [H],87.7
C-H,Br[C]1CSCS1 + [H],92.4

N#Cc1ccnnn1:

bond,radicals formed,bond dissociation enthalpy (kcal/mol)
C-H,N#Cc1c[c]nnn1 + [H],108.5
C-H,N#Cc1[c]cnnn1 + [H],112.8
C-C,[C]#N + [c]1ccnnn1,121.9

CC(CO)c1nnsn1:

bond,radicals formed,bond dissociation enthalpy (kcal/mol)
C-C,C[CH]c1nnsn1 + [CH2]O,76.4
C-C,[CH3] + OC[CH]c1nnsn1,81.2
C-H,C[C](CO)c1nnsn1 + [H],88.7
C-H,CC([CH]O)c1nnsn1 + [H],95.9
C-O,[CH2]C(C)c1nnsn1 + [OH],96.5
C-H,[CH2]C(CO)c1nnsn1 + [H],102.5
O-H,CC(C[O])c1nnsn1 + [H],106.8
C-C,C[CH]CO + [c]1nnsn1,110.6